Isomers (computed, isolated molecules, 298.15 K):

C10H17N5O3S (±0.3 kcal/mol)

{"isomer": "CNc1cnnc(CO[C@]2(OCO)CCN[C@H]2S)n1", "enthalpy_above_the_lowest_of_these_kcal_per_mol": 0.0}
{"isomer": "CNc1cnnc(CO[C@]2(OCO)CCN[C@@H]2S)n1", "enthalpy_above_the_lowest_of_these_kcal_per_mol": 1.1}

C10H13N7O2 (±0.8 kcal/mol)

{"isomer": "N#CCc1cncc(NC(=O)N[C@H]2NC[C@H](N)O2)n1", "enthalpy_above_the_lowest_of_these_kcal_per_mol": 0.0}
{"isomer": "NNc1cncc(CNc2c[nH]c(N)c2C(=O)O)n1", "enthalpy_above_the_lowest_of_these_kcal_per_mol": 16.1}
{"isomer": "N#C[C@H]1C[C@H]2[C@H](NO)COC[C@@]12/N=C/c1nn[nH]n1", "enthalpy_above_the_lowest_of_these_kcal_per_mol": 112.0}

C7H14S (±0.18 kcal/mol)

{"isomer": "CC[C@H]1CC[C@@H]1SC", "enthalpy_above_the_lowest_of_these_kcal_per_mol": 0.0}
{"isomer": "CC[C@H]1CC[C@H]1SC", "enthalpy_above_the_lowest_of_these_kcal_per_mol": 1.2}

C7H9BrO2 (±0.2 kcal/mol)

{"isomer": "C=C[C@H](Br)O/C=C/[C@H]1CO1", "enthalpy_above_the_lowest_of_these_kcal_per_mol": 0.0}
{"isomer": "C=C[C@H](Br)O/C=C\\[C@H]1CO1", "enthalpy_above_the_lowest_of_these_kcal_per_mol": 0.5}
{"isomer": "C=C[C@H](Br)O/C=C\\[C@@H]1CO1", "enthalpy_above_the_lowest_of_these_kcal_per_mol": 0.6}
{"isomer": "C=C[C@H](Br)O/C=C/[C@@H]1CO1", "enthalpy_above_the_lowest_of_these_kcal_per_mol": 0.6}

C16H24N4O3 (±0.3 kcal/mol)

{"isomer": "O=C(Nc1cccnc1)N[C@H]1CN[C@H](O)[C@@H](COC2CCC2)C1", "enthalpy_above_the_lowest_of_these_kcal_per_mol": 0.0}
{"isomer": "O=C(Nc1cccnc1)N[C@H]1CN[C@H](O)[C@H](COC2CCC2)C1", "enthalpy_above_the_lowest_of_these_kcal_per_mol": 1.7}
{"isomer": "O=C(Nc1cccnc1)N[C@H]1CN[C@@H](O)[C@@H](COC2CCC2)C1", "enthalpy_above_the_lowest_of_these_kcal_per_mol": 1.9}

C5H7NO (±0.17 kcal/mol)

{"isomer": "C=C/C=C/C(N)=O", "enthalpy_above_the_lowest_of_these_kcal_per_mol": 0.0}
{"isomer": "C=C/C=C\\C(N)=O", "enthalpy_above_the_lowest_of_these_kcal_per_mol": 1.7}

C6H7F3O (±0.2 kcal/mol)

{"isomer": "C=C[C@H](O)/C=C/C(F)(F)F", "enthalpy_above_the_lowest_of_these_kcal_per_mol": 0.0}
{"isomer": "C=C[C@H](O)/C=C\\C(F)(F)F", "enthalpy_above_the_lowest_of_these_kcal_per_mol": 3.2}

C9H18O2S (±0.2 kcal/mol)

{"isomer": "CO[C@]1(SC)CCOC[C@@H](C)C1", "enthalpy_above_the_lowest_of_these_kcal_per_mol": 0.0}
{"isomer": "CO[C@]1(SC)CCOC[C@H](C)C1", "enthalpy_above_the_lowest_of_these_kcal_per_mol": 1.0}